# Proton affinities (calculated, gas phase, 298.15 K, ±2 kJ/mol)

## CC(=O)CC=CNC(C)=O

{"ion_formed": "CC(=O)CC=CNC(C)=[OH+]", "atom": "O", "proton_affinity_kj_per_mol": 916}

## CC(=O)CC=CN[N+](=O)[O-]

{"ion_formed": "CC(=[OH+])CC=CN[N+](=O)[O-]", "atom": "O", "proton_affinity_kj_per_mol": 839}
{"ion_formed": "CC(=O)CC=C[NH2+][N+](=O)[O-]", "atom": "N", "proton_affinity_kj_per_mol": 829}

## CC(=O)CC=CP(C)(C)=O

{"ion_formed": "CC(=O)CC=CP(C)(C)=[OH+]", "atom": "O", "proton_affinity_kj_per_mol": 935}

## CC(=O)CC=Cc1ccccc1

{"ion_formed": "CC(=[OH+])CC=Cc1ccccc1", "atom": "O", "proton_affinity_kj_per_mol": 856}

## CC(=O)CCC=CCC#N

{"ion_formed": "CC(=[OH+])CCC=CCC#N", "atom": "O", "proton_affinity_kj_per_mol": 866}
{"ion_formed": "CC(=O)CCC=CCC#[NH+]", "atom": "N", "proton_affinity_kj_per_mol": 827}

## CC(=O)NC=CCC(C)(C)C

{"ion_formed": "CC(=[OH+])NC=CCC(C)(C)C", "atom": "O", "proton_affinity_kj_per_mol": 898}

## CC(=O)NC=CCC(C)C

{"ion_formed": "CC(=[OH+])NC=CCC(C)C", "atom": "O", "proton_affinity_kj_per_mol": 897}

## CC(=O)NC=CCCO

{"ion_formed": "CC(=[OH+])NC=CCCO", "atom": "O", "proton_affinity_kj_per_mol": 922}

## CC(=O)NC=CCNC(C)=O

{"ion_formed": "CC(=O)NCC=CNC(C)=[OH+]", "atom": "O", "proton_affinity_kj_per_mol": 935}
{"ion_formed": "CC(=O)NC=CCNC(C)=[OH+]", "atom": "O", "proton_affinity_kj_per_mol": 915}

## CC(=O)NC=CCOC(C)=O

{"ion_formed": "CC(=O)OCC=CNC(C)=[OH+]", "atom": "O", "proton_affinity_kj_per_mol": 901}
{"ion_formed": "CC(=O)NC=CCOC(C)=[OH+]", "atom": "O", "proton_affinity_kj_per_mol": 837}

## CC(=O)NC=CCc1ccc(Cl)cc1

{"ion_formed": "CC(=[OH+])NC=CCc1ccc(Cl)cc1", "atom": "O", "proton_affinity_kj_per_mol": 909}

## CC(=O)NCC=CC#N

{"ion_formed": "CC(=[OH+])NCC=CC#N", "atom": "O", "proton_affinity_kj_per_mol": 889}
{"ion_formed": "CC(=O)NCC=CC#[NH+]", "atom": "N", "proton_affinity_kj_per_mol": 818}